Bonds broken and formed (computed, gas phase, 298.15 K, bond dissociation enthalpies in kcal/mol, from a machine-learned potential, ±0.5 kcal/mol)

NCC(=O)c1cccc(C(=O)O)c1 + hydrogen ([H][H]) -> O=Cc1cccc(C(=O)O)c1 + methylamine (CN): ΔH -1.8 kcal/mol
  broken: C-C in NCC(=O)c1cccc(C(=O)O)c1 78.1, H-H in hydrogen ([H][H]) 104.1
  formed: C-H in O=Cc1cccc(C(=O)O)c1 91.3, C-H in methylamine (CN) 92.7

CN=C([SiH3])COC(C)=O + hydrogen sulfide (S) -> methanethiol (CS) + CC(=O)OCC(=N)[SiH3]: ΔH -0.9 kcal/mol
  broken: C-N in CN=C([SiH3])COC(C)=O 68.2, S-H in hydrogen sulfide (S) 90.9
  formed: C-S in methanethiol (CS) 74.4, N-H in CC(=O)OCC(=N)[SiH3] 85.6